# Bond dissociation enthalpy by substituent, computed (isolated molecules, 298.15 K, ±0.6 kcal/mol)

{"substituent": "ethyl", "molecule": "CCc1ccc2cccc(CC)c2c1", "product": "CCc1ccc2cc[c]c(CC)c2c1 + [H]", "bond_dissociation_enthalpy_kcal_per_mol": 112.3}
{"substituent": "formyl", "molecule": "CCc1ccc2cccc(C=O)c2c1", "product": "CCc1ccc2cc[c]c(C=O)c2c1 + [H]", "bond_dissociation_enthalpy_kcal_per_mol": 113.2}
{"substituent": "nitro", "molecule": "CCc1ccc2cccc([N+](=O)[O-])c2c1", "product": "CCc1ccc2cc[c]c([N+](=O)[O-])c2c1 + [H]", "bond_dissociation_enthalpy_kcal_per_mol": 115.1}
{"substituent": "aminomethyl", "molecule": "CCc1ccc2cccc(CN)c2c1", "product": "CCc1ccc2cc[c]c(CN)c2c1 + [H]", "bond_dissociation_enthalpy_kcal_per_mol": 112.4}
{"substituent": "trifluoromethyl", "molecule": "CCc1ccc2cccc(C(F)(F)F)c2c1", "product": "CCc1ccc2cc[c]c(C(F)(F)F)c2c1 + [H]", "bond_dissociation_enthalpy_kcal_per_mol": 113.8}
{"substituent": "H", "molecule": "CCc1ccc2ccccc2c1", "product": "CCc1ccc2cc[c]cc2c1 + [H]", "bond_dissociation_enthalpy_kcal_per_mol": 112.7}
{"substituent": "acetoxy", "molecule": "CCc1ccc2cccc(OC(C)=O)c2c1", "product": "CCc1ccc2cc[c]c(OC(C)=O)c2c1 + [H]", "bond_dissociation_enthalpy_kcal_per_mol": 114.8}
{"substituent": "acetyl", "molecule": "CCc1ccc2cccc(C(C)=O)c2c1", "product": "CCc1ccc2cc[c]c(C(C)=O)c2c1 + [H]", "bond_dissociation_enthalpy_kcal_per_mol": 110.7}

{"substituent": "benzyl", "molecule": "NC(Cc1ccccc1)C(=O)NCS", "product": "[NH]C(=O)C(N)Cc1ccccc1 + [CH2]S", "bond_dissociation_enthalpy_kcal_per_mol": 93.7}
{"substituent": "amino", "molecule": "NC(N)C(=O)NCS", "product": "[NH]C(=O)C(N)N + [CH2]S", "bond_dissociation_enthalpy_kcal_per_mol": 94.0}
{"substituent": "aminomethyl", "molecule": "NCC(N)C(=O)NCS", "product": "[NH]C(=O)C(N)CN + [CH2]S", "bond_dissociation_enthalpy_kcal_per_mol": 94.3}
{"substituent": "ethyl", "molecule": "CCC(N)C(=O)NCS", "product": "CCC(N)C([NH])=O + [CH2]S", "bond_dissociation_enthalpy_kcal_per_mol": 92.3}
{"substituent": "carboxy", "molecule": "NC(C(=O)O)C(=O)NCS", "product": "[NH]C(=O)C(N)C(=O)O + [CH2]S", "bond_dissociation_enthalpy_kcal_per_mol": 93.2}
{"substituent": "methylthio", "molecule": "CSC(N)C(=O)NCS", "product": "CSC(N)C([NH])=O + [CH2]S", "bond_dissociation_enthalpy_kcal_per_mol": 91.4}
{"substituent": "acetyl", "molecule": "CC(=O)C(N)C(=O)NCS", "product": "CC(=O)C(N)C([NH])=O + [CH2]S", "bond_dissociation_enthalpy_kcal_per_mol": 93.6}
{"substituent": "chloro", "molecule": "NC(Cl)C(=O)NCS", "product": "[NH]C(=O)C(N)Cl + [CH2]S", "bond_dissociation_enthalpy_kcal_per_mol": 91.1}

{"substituent": "carbamoyl", "molecule": "NC(=O)c1cccc(NCc2ccccc2)c1", "product": "NC(=O)c1c[c]ccc1 + [NH]Cc1ccccc1", "bond_dissociation_enthalpy_kcal_per_mol": 102.2}
{"substituent": "cyano", "molecule": "N#Cc1cccc(NCc2ccccc2)c1", "product": "N#Cc1c[c]ccc1 + [NH]Cc1ccccc1", "bond_dissociation_enthalpy_kcal_per_mol": 102.7}
{"substituent": "hydroxymethyl", "molecule": "OCc1cccc(NCc2ccccc2)c1", "product": "OCc1c[c]ccc1 + [NH]Cc1ccccc1", "bond_dissociation_enthalpy_kcal_per_mol": 101.3}
{"substituent": "dimethylamino", "molecule": "CN(C)c1cccc(NCc2ccccc2)c1", "product": "CN(C)c1c[c]ccc1 + [NH]Cc1ccccc1", "bond_dissociation_enthalpy_kcal_per_mol": 101.5}
{"substituent": "formyl", "molecule": "O=Cc1cccc(NCc2ccccc2)c1", "product": "O=Cc1c[c]ccc1 + [NH]Cc1ccccc1", "bond_dissociation_enthalpy_kcal_per_mol": 102.1}
{"substituent": "tert-butyl", "molecule": "CC(C)(C)c1cccc(NCc2ccccc2)c1", "product": "CC(C)(C)c1c[c]ccc1 + [NH]Cc1ccccc1", "bond_dissociation_enthalpy_kcal_per_mol": 101.7}
{"substituent": "chloro", "molecule": "Clc1cccc(NCc2ccccc2)c1", "product": "Clc1c[c]ccc1 + [NH]Cc1ccccc1", "bond_dissociation_enthalpy_kcal_per_mol": 101.8}
{"substituent": "amino", "molecule": "Nc1cccc(NCc2ccccc2)c1", "product": "Nc1c[c]ccc1 + [NH]Cc1ccccc1", "bond_dissociation_enthalpy_kcal_per_mol": 101.3}